Calculated heats of reaction (isolated molecules, 298.15 K, ±0.7 kcal/mol)

| reaction | type | heat of reaction (kcal/mol) | Gibbs energy of reaction (kcal/mol) |
| --- | --- | --- | --- |
| NC(O)C=CC(F)(F)F + C=CC=C -> NC(O)C1CC=CCC1C(F)(F)F | Diels-Alder reaction with 1,3-butadiene | -41.4 | -26.0 |
| NC(O)C=CC(F)(F)F + O -> NC(O)CC(O)C(F)(F)F | addition of water to the C=C bond | -13.9 | -1.6 |
| NC(O)C=CC(F)(F)F + Br -> NC(O)C(Br)CC(F)(F)F | addition of hydrogen bromide to the C=C bond | -20.3 | -8.7 |
| NC(O)C=CC(F)(F)F + C -> C=CC(F)(F)F + CC(N)O | exchange of groups with methane | 3.7 | 1.7 |
| NC=CC(O)c1cccs1 -> NC=CC(=O)c1cccs1 + [H][H] | loss of hydrogen from the alcohol | 5.5 | -3.5 |
| NC=CC(O)c1cccs1 + C=CC=C -> NC1CC=CCC1C(O)c1cccs1 | Diels-Alder reaction with 1,3-butadiene | -39.7 | -23.8 |
| NC=CC(O)c1cccs1 + [H][H] -> NCCC(O)c1cccs1 | hydrogenation of the C=C bond | -26.7 | -17.4 |
| NC=CC(O)c1cccs1 + ClCl -> NC=CC(O)(Cl)c1cccs1 + Cl | chlorination of a saturated carbon | -32.8 | -32.1 |
| Nc1ccc(C(O)C=CB(O)O)cc1 + O -> Nc1ccc(C(O)C(O)CB(O)O)cc1 | addition of water to the C=C bond | -15.8 | -4.6 |
| Nc1ccc(C(O)C=CB(O)O)cc1 + Cl -> Nc1ccc(C(O)CC(Cl)B(O)O)cc1 | addition of hydrogen chloride to the C=C bond | -13.1 | -2.5 |
| Nc1ccc(C(O)C=CB(O)O)cc1 + O[N+](=O)[O-] -> Nc1ccc(C(O)C=CB(O)O)c([N+](=O)[O-])c1 + O | nitration of the aromatic ring with nitric acid | -28.3 | -26.6 |
| Nc1ccc(C(O)C=CB(O)O)cc1 + O -> Nc1ccc(C(O)CC(O)B(O)O)cc1 | addition of water to the C=C bond | -8.3 | 2.6 |
| Nc1ccc(C(O)C=CCF)cc1 + Br -> Nc1ccc(C(O)C(Br)CCF)cc1 | addition of hydrogen bromide to the C=C bond | -18.7 | -7.2 |
| Nc1ccc(C(O)C=CCF)cc1 -> Nc1ccc(C(=O)C=CCF)cc1 + [H][H] | loss of hydrogen from the alcohol | 9.6 | 1.1 |
| Nc1ccc(C(O)C=CCF)cc1 + [H][H] -> Nc1ccc(C(O)CCCF)cc1 | hydrogenation of the C=C bond | -30.7 | -21.7 |
| Nc1ccc(C(O)C=CCF)cc1 + ClCl -> Nc1ccc(C(O)C=CC(F)Cl)cc1 + Cl | chlorination of a saturated carbon | -30.4 | -29.5 |